# Enthalpies of isomers, computed (isolated molecules, 298.15 K)

## C17H18N2O3 (±4 kJ/mol)

isomer: ΔH relative to the lowest isomer listed (kJ/mol)
NC(=O)[C@H]1CCCC[C@@H]1OC(=O)c1cccc2cnccc12: 0
CCO[C@H]1CCCc2c[nH]c(C#Cc3ncc(O)cc3O)c21: 298
C#C[C@H]1CCN[C@@H](C)[C@]1(O)C(=O)c1cc(C)cc2ncoc12: 305
O/N=C/c1ccc(Oc2ccc3c(c2NO)CCCC3)cc1: 429

## C17H21N3O3S (±1.4 kJ/mol)

C[C@H]1CCCN(C#Cc2ncno2)[C@H](C(=O)O[C@H]2CS[C@@H]3C[C@@H]32)C1: 0
C[C@H]1CCCN(C#Cc2ncno2)[C@H](C(=O)O[C@@H]2CS[C@H]3C[C@@H]23)C1: 7